Conformers (calculated, gas phase, atoms numbered as in the SMILES, hydrogens last, machine-learned potential, ±0.4 kJ/mol):

CS[C@H]1CCC[C@H](N)N1

| conformer | shape | relative energy (kJ/mol) |
| --- | --- | --- |
| 1 | C1-S2-C3-C4 177°; C6-C7-N8-H21 -69°; S2 on C3 axial; N8 on C7 equatorial | 0.00 |
| 2 | C1-S2-C3-C4 73°; C6-C7-N8-H21 -70°; S2 on C3 axial; N8 on C7 equatorial | 2.67 |
| 3 | C1-S2-C3-C4 175°; C6-C7-N8-H21 55°; S2 on C3 axial; N8 on C7 equatorial | 6.89 |
| 4 | C1-S2-C3-C4 -61°; C6-C7-N8-H21 -44°; S2 on C3 equatorial; N8 on C7 axial | 9.21 |
| 5 | C1-S2-C3-C4 172°; C6-C7-N8-H21 -172°; S2 on C3 equatorial; N8 on C7 axial | 9.42 |

CS[C@H]1CCC[C@H](NC(C)=O)N1

| conformer | shape | relative energy (kJ/mol) |
| --- | --- | --- |
| 1 | C1-S2-C3-C4 168°; C6-C7-N8-C9 177°; C7-N8-C9-C10 -178°; S2 on C3 equatorial; N8 on C7 axial; hydrogen bond N12-H···O11 2.29 Å | 0.00 |
| 2 | C1-S2-C3-C4 71°; C6-C7-N8-C9 170°; C7-N8-C9-C10 176°; S2 on C3 axial; N8 on C7 equatorial | 1.16 |
| 3 | C1-S2-C3-C4 82°; C6-C7-N8-C9 172°; C7-N8-C9-C10 -177°; S2 on C3 equatorial; N8 on C7 axial | 2.67 |
| 4 | C1-S2-C3-C4 -60°; C6-C7-N8-C9 83°; C7-N8-C9-C10 176°; S2 on C3 equatorial; N8 on C7 axial | 5.62 |
| 5 | C1-S2-C3-C4 -59°; C6-C7-N8-C9 156°; C7-N8-C9-C10 -9°; S2 on C3 equatorial; N8 on C7 axial | 12.29 |

CS[C@H]1CCC[C@@H](NC(C)=O)N1

| conformer | shape | relative energy (kJ/mol) |
| --- | --- | --- |
| 1 | C1-S2-C3-C4 -60°; C6-C7-N8-C9 -86°; C7-N8-C9-C10 175°; S2 on C3 equatorial; N8 on C7 equatorial | 0.00 |
| 2 | C1-S2-C3-C4 171°; C6-C7-N8-C9 -174°; C7-N8-C9-C10 -172°; S2 on C3 equatorial; N8 on C7 equatorial | 1.00 |
| 3 | C1-S2-C3-C4 80°; C6-C7-N8-C9 -87°; C7-N8-C9-C10 174°; S2 on C3 equatorial; N8 on C7 equatorial | 5.13 |
| 4 | C1-S2-C3-C4 171°; C6-C7-N8-C9 -74°; C7-N8-C9-C10 -171°; S2 on C3 equatorial; N8 on C7 equatorial | 5.63 |
| 5 | C1-S2-C3-C4 174°; C6-C7-N8-C9 70°; C7-N8-C9-C10 173°; S2 on C3 equatorial; N8 on C7 equatorial; hydrogen bond N12-H···O11 2.27 Å | 6.05 |